## Geometry (computed, isolated molecules, Å, at the energy minimum)

### O=C(CS)c1cccc(Cl)c1, C8H7ClOS

Rotational constants (GHz): 1.212, 0.530, 0.387

18
O=C(CS)c1cccc(Cl)c1 C8H7ClOS
C -1.5515 2.1861 -0.4801
O 0.8108 -1.3936 2.0780
H 3.3652 -1.5818 0.3924
H 1.3027 -3.2056 0.4490
C -0.2641 0.2013 -0.9902
C -0.1234 -0.0554 0.3733
Cl -1.1383 1.6443 -3.0914
H 0.4995 -2.4306 -0.9307
C -0.9743 1.3209 -1.3994
C -1.4080 1.9216 0.8785
S 2.7372 -1.6993 -0.7830
C -0.6959 0.8110 1.3056
H 0.1841 -0.4359 -1.7371
C 0.6205 -1.2449 0.8882
C 1.1615 -2.2700 -0.0828
H -1.8540 2.5897 1.6007
H -2.0998 3.0491 -0.8272
H -0.5722 0.5933 2.3561

### O=C(CS)c1cccc(F)c1, C8H7FOS

Rotational constants (GHz): 1.997, 0.532, 0.446

18
O=C(CS)c1cccc(F)c1 C8H7FOS
H -0.2856 2.2963 2.1095
H -1.0167 0.0235 1.5252
S -0.5852 -2.9194 1.4887
H -1.8370 -2.9080 -0.5772
H 1.2215 0.2436 -2.1327
H -2.1616 -1.5016 0.4549
H 0.2962 -3.6341 0.7802
C 0.0423 -0.0139 -0.3507
C 0.8727 2.5632 0.3304
C 0.0367 1.8505 1.1802
C 1.2792 1.9637 -0.8508
C -0.3736 -1.3851 -0.7727
F 2.0847 2.6512 -1.6735
C -1.3853 -2.1482 0.0525
C -0.3822 0.5684 0.8432
C 0.8876 0.6918 -1.2090
O 0.0963 -1.9030 -1.7651
H 1.2100 3.5612 0.5668

### O=C(C[N+](=O)[O-])c1cccc(-c2ccccc2)c1, C14H11NO3

Rotational constants (GHz): 0.706, 0.277, 0.213

29
O=C(C[N+](=O)[O-])c1cccc(-c2ccccc2)c1 C14H11NO3
H -1.8358 -2.4498 -0.1333
H -0.6882 1.6558 1.0723
H 4.6207 0.7798 0.2952
O 3.1005 0.4282 2.4088
C -2.5969 2.3839 0.4251
C -1.6582 0.2552 -0.2410
C -0.8120 -2.1020 -0.1542
C -3.8399 0.9360 -1.0383
C 1.5464 -2.5900 -0.1026
H -2.5130 3.3038 0.9859
H 0.0099 -4.0805 -0.0667
C 1.8184 -1.2208 -0.1350
C 0.7719 -0.3019 -0.1855
H -2.8836 -0.9083 -1.5663
C -0.5570 -0.7301 -0.1961
C -2.8085 0.0063 -0.9936
N 2.9140 1.1354 1.4336
C 3.5483 0.6847 0.1591
O 4.1550 -1.5355 -0.3607
H 3.1938 1.3449 -0.6264
H -4.5393 2.8509 -0.3635
C -3.7372 2.1277 -0.3288
H 0.9701 0.7600 -0.2399
C -1.5636 1.4559 0.4681
H 2.3710 -3.2866 -0.0642
H -4.7188 0.7334 -1.6338
C 0.2306 -3.0236 -0.1095
C 3.2360 -0.7839 -0.1265
O 2.2653 2.1711 1.4177

### O=C(C[N+](=O)[O-])c1cccc(Br)c1, C8H6BrNO3

Rotational constants (GHz): 1.151, 0.252, 0.214

19
O=C(C[N+](=O)[O-])c1cccc(Br)c1 C8H6BrNO3
O 0.7125 2.7871 -3.0748
C 0.2129 -0.3818 0.0244
O 1.8910 0.4298 -1.4330
H 0.0456 2.4721 -0.0322
Br -3.1291 -0.7639 2.4353
C 0.8531 0.6369 -0.8532
H -0.8389 1.8428 -1.4586
C 0.8429 -1.6199 0.1595
O 1.7648 3.5702 -1.3405
H 1.7650 -1.7929 -0.3754
H 0.7687 -3.5540 1.0770
C -0.9782 -0.1245 0.7037
C -1.5227 -1.1133 1.5114
C 0.2830 -2.5951 0.9698
C -0.9056 -2.3484 1.6528
C 0.1348 1.9754 -0.9943
H -1.3467 -3.1027 2.2871
H -1.4874 0.8244 0.6195
N 0.9341 2.8579 -1.8784